## Conformers, computed (gas phase, atoms numbered as in the SMILES, hydrogens last, ±0.4 kJ/mol)

### FC(F)(F)/C=C/OCC1CCC1

conformer: shape | ΔE (kJ/mol)
1: F1-C2-C5-C6 121°; C5-C6-O7-C8 0°; C6-O7-C8-C9 180°; O7-C8-C9-C10 54° | 0.00
2: F1-C2-C5-C6 120°; C5-C6-O7-C8 0°; C6-O7-C8-C9 -180°; O7-C8-C9-C10 69° | 0.27
3: F1-C2-C5-C6 121°; C5-C6-O7-C8 -1°; C6-O7-C8-C9 180°; O7-C8-C9-C10 -72° | 1.78
4: F1-C2-C5-C6 -121°; C5-C6-O7-C8 0°; C6-O7-C8-C9 180°; O7-C8-C9-C10 51° | 3.50
5: F1-C2-C5-C6 119°; C5-C6-O7-C8 -2°; C6-O7-C8-C9 -80°; O7-C8-C9-C10 -66° | 4.87

### FC(F)(F)/C=C\OCC1CCC1

1: F1-C2-C5-C6 62°; C5-C6-O7-C8 -178°; C6-O7-C8-C9 -172°; O7-C8-C9-C10 -53° | 0.00
2: F1-C2-C5-C6 57°; C5-C6-O7-C8 -161°; C6-O7-C8-C9 77°; O7-C8-C9-C10 64° | 1.77
3: F1-C2-C5-C6 180°; C5-C6-O7-C8 -173°; C6-O7-C8-C9 -170°; O7-C8-C9-C10 69° | 2.20
4: F1-C2-C5-C6 128°; C5-C6-O7-C8 177°; C6-O7-C8-C9 175°; O7-C8-C9-C10 -174° | 3.97
5: F1-C2-C5-C6 7°; C5-C6-O7-C8 -168°; C6-O7-C8-C9 82°; O7-C8-C9-C10 -179° | 4.26